# Reaction enthalpies from bond strengths (computed, isolated molecules, 298.15 K, bond dissociation enthalpies in kcal/mol, ±0.5 kcal/mol)

C#CCS + water, O → C#CC(O)S + hydrogen, [H][H]
Broken: C-H in C#CCS 83.5, O-H in water, O 118.6
Formed: C-O in C#CC(O)S 77.8, H-H in hydrogen, [H][H] 104.1
ΔH = 202.1 - 181.9 = 20.2 kcal/mol

N#Cc1ccc(-c2ccccc2)c(C2CC2)c1 + chloromethane, CCl → methane, C + N#Cc1ccc(-c2ccccc2)c(C2(Cl)CC2)c1
Broken: H-C in N#Cc1ccc(-c2ccccc2)c(C2CC2)c1 96.7, C-Cl in chloromethane, CCl 83.6
Formed: H-C in methane, C 104.7, C-Cl in N#Cc1ccc(-c2ccccc2)c(C2(Cl)CC2)c1 80.4
ΔH = 180.3 - 185.1 = -4.8 kcal/mol